Bond dissociation enthalpy by substituent (calculated, isolated molecules, 298.15 K, ±1.9 kJ/mol):

substituent: molecule, product, bond dissociation enthalpy (kJ/mol)
formyl: NCCC(O)(O)C=O, NCC[C](O)C=O + [OH], 345.9
ethynyl: C#CC(O)(O)CCN, C#C[C](O)CCN + [OH], 362.4
H: NCCC(O)O, NCC[CH]O + [OH], 413.7
isopropyl: CC(C)C(O)(O)CCN, CC(C)[C](O)CCN + [OH], 414.2
carboxymethyl: NCCC(O)(O)CC(=O)O, NCC[C](O)CC(=O)O + [OH], 416.9
bromo: NCCC(O)(O)Br, NCC[C](O)Br + [OH], 425.6
trifluoromethoxy: NCCC(O)(O)OC(F)(F)F, NCC[C](O)OC(F)(F)F + [OH], 445.6